Conformers (calculated, gas phase, atoms numbered as in the SMILES, hydrogens last, from a machine-learned potential, ±0.4 kJ/mol)

CS/C=C\C=N\SC:

| conformer | shape | ΔE (kJ/mol) |
| --- | --- | --- |
| 1 | C1-S2-C3-C4 159°; C3-C4-C5-N6 178°; C5-N6-S7-C8 -178° | 0.0 |
| 2 | C1-S2-C3-C4 179°; C3-C4-C5-N6 -180°; C5-N6-S7-C8 -180° | 0.1 |

COc1ccc(COCOCC2CC2)cc1:

| conformer | shape | ΔE (kJ/mol) |
| --- | --- | --- |
| 1 | C1-O2-C3-C4 0°; C5-C6-C7-O8 127°; C6-C7-O8-C9 -89°; C7-O8-C9-O10 62°; O8-C9-O10-C11 70° | 0.0 |
| 2 | C1-O2-C3-C4 -180°; C5-C6-C7-O8 71°; C6-C7-O8-C9 94°; C7-O8-C9-O10 -65°; O8-C9-O10-C11 -61° | 1.6 |
| 3 | C1-O2-C3-C4 179°; C5-C6-C7-O8 -121°; C6-C7-O8-C9 64°; C7-O8-C9-O10 64°; O8-C9-O10-C11 68° | 2.0 |
| 4 | C1-O2-C3-C4 180°; C5-C6-C7-O8 -56°; C6-C7-O8-C9 -173°; C7-O8-C9-O10 67°; O8-C9-O10-C11 67° | 2.9 |
| 5 | C1-O2-C3-C4 -1°; C5-C6-C7-O8 -37°; C6-C7-O8-C9 180°; C7-O8-C9-O10 64°; O8-C9-O10-C11 67° | 3.9 |

CC#CCCCC(C)=O:

| conformer | shape | ΔE (kJ/mol) |
| --- | --- | --- |
| 1 | C3-C4-C5-C6 -60°; C4-C5-C6-C7 -70°; C5-C6-C7-C8 172° | 0.0 |
| 2 | C3-C4-C5-C6 62°; C4-C5-C6-C7 180°; C5-C6-C7-C8 179° | 2.5 |
| 3 | C3-C4-C5-C6 61°; C4-C5-C6-C7 180°; C5-C6-C7-C8 179° | 2.5 |
| 4 | C3-C4-C5-C6 -178°; C4-C5-C6-C7 -71°; C5-C6-C7-C8 173° | 4.6 |
| 5 | C3-C4-C5-C6 180°; C4-C5-C6-C7 180°; C5-C6-C7-C8 180° | 5.7 |

CC(=O)CC[C@H](CN)CC(C)=O:

| conformer | shape | ΔE (kJ/mol) |
| --- | --- | --- |
| 1 | C1-C2-C4-C5 -177°; C2-C4-C5-C6 178°; C4-C5-C6-C7 -165°; C5-C6-C7-N8 -173°; C6-C7-N8-H23 178° | 0.0 |
| 2 | C1-C2-C4-C5 -60°; C2-C4-C5-C6 -54°; C4-C5-C6-C7 -57°; C5-C6-C7-N8 -172°; C6-C7-N8-H23 -64° | 2.5 |
| 3 | C1-C2-C4-C5 165°; C2-C4-C5-C6 -61°; C4-C5-C6-C7 -56°; C5-C6-C7-N8 80°; C6-C7-N8-H23 -179° | 2.6 |
| 4 | C1-C2-C4-C5 164°; C2-C4-C5-C6 -68°; C4-C5-C6-C7 -58°; C5-C6-C7-N8 -58°; C6-C7-N8-H23 -167° | 5.4 |
| 5 | C1-C2-C4-C5 -92°; C2-C4-C5-C6 177°; C4-C5-C6-C7 -179°; C5-C6-C7-N8 173°; C6-C7-N8-H23 174° | 6.6 |

NC[C@H](CCCl)c1ccc(F)cc1:

| conformer | shape | ΔE (kJ/mol) |
| --- | --- | --- |
| 1 | H14-N1-C2-C3 178°; N1-C2-C3-C4 -174°; C2-C3-C4-C5 178°; C3-C4-C5-Cl6 -63°; C2-C3-C7-C8 61° | 0.0 |
| 2 | H14-N1-C2-C3 176°; N1-C2-C3-C4 -60°; C2-C3-C4-C5 177°; C3-C4-C5-Cl6 -62°; C2-C3-C7-C8 -118° | 2.1 |
| 3 | H14-N1-C2-C3 -57°; N1-C2-C3-C4 -178°; C2-C3-C4-C5 176°; C3-C4-C5-Cl6 -178°; C2-C3-C7-C8 -117° | 3.7 |
| 4 | H14-N1-C2-C3 78°; N1-C2-C3-C4 -62°; C2-C3-C4-C5 -179°; C3-C4-C5-Cl6 -63°; C2-C3-C7-C8 -119° | 5.4 |
| 5 | H14-N1-C2-C3 177°; N1-C2-C3-C4 -179°; C2-C3-C4-C5 60°; C3-C4-C5-Cl6 60°; C2-C3-C7-C8 -114° | 6.3 |

CC(=O)c1cccc2ccsc12:

| conformer | shape | ΔE (kJ/mol) |
| --- | --- | --- |
| 1 | C1-C2-C4-C5 0° | 0.0 |
| 2 | C1-C2-C4-C5 178° | 13.1 |